Enthalpies of isomers of C4H3F3N2O3S, computed (gas phase, 298.15 K, ±2 kJ/mol)

isomer: relative enthalpy (kJ/mol)
O=S(=O)(NC(F)(F)F)c1ncco1: 26.9
NS(=O)(=O)c1nc(C(F)(F)F)co1: 0.0